Bond dissociation enthalpies, calculated (gas phase, 298.15 K, machine-learned potential, ±0.6 kcal/mol):

N#Cc1cccc(CCC(F)(F)F)c1:

| bond | radicals formed | bond dissociation enthalpy (kcal/mol) |
| --- | --- | --- |
| C-C | [CH2]c1cccc(C#N)c1 + [CH2]C(F)(F)F | 80.7 |
| C-H | N#Cc1cccc([CH]CC(F)(F)F)c1 + hydrogen atom ([H]) | 89.3 |
| C-C | [CH2]Cc1cccc(C#N)c1 + F[C](F)F | 101.2 |
| C-H | N#Cc1cccc(C[CH]C(F)(F)F)c1 + hydrogen atom ([H]) | 102.9 |
| C-C | N#Cc1c[c]ccc1 + [CH2]CC(F)(F)F | 103.8 |
| C-H | N#Cc1cc[c]c(CCC(F)(F)F)c1 + hydrogen atom ([H]) | 113.1 |
| C-H | N#Cc1c[c]cc(CCC(F)(F)F)c1 + hydrogen atom ([H]) | 113.5 |
| C-H | N#Cc1[c]c(CCC(F)(F)F)ccc1 + hydrogen atom ([H]) | 114.5 |
| C-H | N#Cc1[c]ccc(CCC(F)(F)F)c1 + hydrogen atom ([H]) | 114.9 |
| C-F | N#Cc1cccc(CC[C](F)F)c1 + fluorine atom ([F]) | 127.5 |
| C-C | [C]#N + FC(F)(F)CCc1c[c]ccc1 | 133.3 |

C=C(C)C1CCC(c2ccncc2)C1=O:

| bond | radicals formed | bond dissociation enthalpy (kcal/mol) |
| --- | --- | --- |
| C-H | C=C(C)[C]1CCC(c2ccncc2)C1=O + hydrogen atom ([H]) | 79.1 |
| C-H | C=C(C)C1CC[C](c2ccncc2)C1=O + hydrogen atom ([H]) | 80.9 |
| C-H | [CH2]C(=C)C1CCC(c2ccncc2)C1=O + hydrogen atom ([H]) | 89.5 |
| C-C | C=[C]C + O=C1[CH]CCC1c1ccncc1 | 89.9 |
| C-C | C=C(C)C1CC[CH]C1=O + [c]1ccncc1 | 93.3 |
| C-H | C=C(C)C1[CH]CC(c2ccncc2)C1=O + hydrogen atom ([H]) | 98.7 |
| C-C | C=[C]C1CCC(c2ccncc2)C1=O + methyl radical ([CH3]) | 98.8 |
| C-H | C=C(C)C1C[CH]C(c2ccncc2)C1=O + hydrogen atom ([H]) | 98.9 |
| C-H | C=C(C)C1CCC(c2c[c]ncc2)C1=O + hydrogen atom ([H]) | 107.2 |
| C-H | [CH]=C(C)C1CCC(c2ccncc2)C1=O + hydrogen atom ([H]) | 111.6 |
| C-H | C=C(C)C1CCC(c2[c]cncc2)C1=O + hydrogen atom ([H]) | 112.4 |

CSc1csc(NC(C)=O)n1:

| bond | radicals formed | bond dissociation enthalpy (kcal/mol) |
| --- | --- | --- |
| C-S | methyl radical ([CH3]) + CC(=O)Nc1nc([S])cs1 | 66.1 |
| C-N | CSc1csc([NH])n1 + acetyl radical (C[C]=O) | 77.8 |
| C-S | C[S] + CC(=O)Nc1n[c]cs1 | 88.4 |
| N-H | CSc1csc([N]C(C)=O)n1 + hydrogen atom ([H]) | 90.4 |
| C-C | CSc1csc(N[C]=O)n1 + methyl radical ([CH3]) | 90.4 |
| C-H | [CH2]Sc1csc(NC(C)=O)n1 + hydrogen atom ([H]) | 94.7 |
| C-H | [CH2]C(=O)Nc1nc(SC)cs1 + hydrogen atom ([H]) | 97.7 |
| C-N | CSc1cs[c]n1 + CC([NH])=O | 112.5 |
| C-H | CSc1[c]sc(NC(C)=O)n1 + hydrogen atom ([H]) | 119.1 |

C=Cc1ccc(N)nn1:

| bond | radicals formed | bond dissociation enthalpy (kcal/mol) |
| --- | --- | --- |
| N-H | C=Cc1ccc([NH])nn1 + hydrogen atom ([H]) | 94.2 |
| C-H | C=[C]c1ccc(N)nn1 + hydrogen atom ([H]) | 106.3 |
| C-N | C=Cc1cc[c]nn1 + amino radical ([NH2]) | 106.5 |
| C-H | C=Cc1[c]cc(N)nn1 + hydrogen atom ([H]) | 110.4 |
| C-H | C=Cc1c[c]c(N)nn1 + hydrogen atom ([H]) | 110.6 |
| C-H | [CH]=Cc1ccc(N)nn1 + hydrogen atom ([H]) | 110.7 |
| C-C | vinyl radical ([CH]=C) + Nc1cc[c]nn1 | 114.3 |